Conformers (calculated, isolated molecules, atoms numbered as in the SMILES, hydrogens last, ±0.1 kcal/mol):

Cc1[nH]ncc1CCO:

conformer	shape	energy above the lowest (kcal/mol)
1	C5-C6-C7-C8 81°; C6-C7-C8-O9 58°; C7-C8-O9-H19 -61°	0.00
2	C5-C6-C7-C8 -96°; C6-C7-C8-O9 -67°; C7-C8-O9-H19 175°	0.94
3	C5-C6-C7-C8 -87°; C6-C7-C8-O9 180°; C7-C8-O9-H19 -177°	1.61
4	C5-C6-C7-C8 97°; C6-C7-C8-O9 65°; C7-C8-O9-H19 72°	1.72
5	C5-C6-C7-C8 87°; C6-C7-C8-O9 -178°; C7-C8-O9-H19 -63°	1.89

Cc1[nH]nnc1/C(=N/O)C(F)(F)C(=O)c1cccnc1:

conformer	shape	energy above the lowest (kcal/mol)
1	N5-C6-C7-N8 131°; C7-N8-O9-H25 174°; C6-C7-C10-F11 13°; C7-C10-C13-O14 132°; C10-C13-C15-C16 -19°	0.00
2	N5-C6-C7-N8 168°; C7-N8-O9-H25 178°; C6-C7-C10-F11 -58°; C7-C10-C13-O14 30°; C10-C13-C15-C16 163°	2.26
3	N5-C6-C7-N8 -167°; C7-N8-O9-H25 -177°; C6-C7-C10-F11 175°; C7-C10-C13-O14 -31°; C10-C13-C15-C16 22°	2.38
4	N5-C6-C7-N8 -170°; C7-N8-O9-H25 -179°; C6-C7-C10-F11 -167°; C7-C10-C13-O14 137°; C10-C13-C15-C16 159°	2.70
5	N5-C6-C7-N8 -170°; C7-N8-O9-H25 -179°; C6-C7-C10-F11 165°; C7-C10-C13-O14 48°; C10-C13-C15-C16 -144°	2.76

Cc1[nH]nnc1/C(=N\O)C(F)(F)C(=O)c1cccnc1:

conformer	shape	energy above the lowest (kcal/mol)
1	N5-C6-C7-N8 6°; C7-N8-O9-H25 -4°; C6-C7-C10-F11 -44°; C7-C10-C13-O14 -94°; C10-C13-C15-C16 -11°; hydrogen bond O9-H···N5 1.71 Å	0.00
2	N5-C6-C7-N8 149°; C7-N8-O9-H25 -176°; C6-C7-C10-F11 -51°; C7-C10-C13-O14 29°; C10-C13-C15-C16 160°	1.89
3	N5-C6-C7-N8 151°; C7-N8-O9-H25 -176°; C6-C7-C10-F11 -53°; C7-C10-C13-O14 31°; C10-C13-C15-C16 -25°	2.05
4	N5-C6-C7-N8 131°; C7-N8-O9-H25 -177°; C6-C7-C10-F11 176°; C7-C10-C13-O14 -11°; C10-C13-C15-C16 10°	2.39